**Bonds broken and formed, calculated (isolated molecules, 298.15 K, bond dissociation enthalpies in kJ/mol, machine-learned potential, ±3 kJ/mol)**

C=Cc1cc2cccc(CO)c2[nH]1 + CCl → CO + C=Cc1cc2cccc(CCl)c2[nH]1
Broken: O-C in C=Cc1cc2cccc(CO)c2[nH]1 346.8, C-Cl in CCl 349.7
Formed: O-C in CO 384.1, C-Cl in C=Cc1cc2cccc(CCl)c2[nH]1 301.4
ΔH = 696.5 - 685.5 = 11.0 kJ/mol